Isomers (computed, gas phase, 298.15 K)

C17H20N2O3S (±0.3 kcal/mol):

isomer,relative enthalpy (kcal/mol)
CC(=O)NCC(=O)c1ccc([C@H](O)C#C[C@@]23CC[C@H]2CCN3)s1,23.7
CC(=O)NCC(=O)c1ccc([C@H](O)C#C[C@]23CC[C@@H]2CCN3)s1,24.3
CC(=O)NCC(=O)c1ccc([C@H](O)C#C[C@@]23CC[C@@H]2CCN3)s1,0.6
CC(=O)NCC(=O)c1ccc([C@H](O)C#C[C@]23CC[C@H]2CCN3)s1,0.0

C5H9NO (±0.17 kcal/mol):

isomer,relative enthalpy (kcal/mol)
C=C/C(CO)=N\C,0.0
C=C/C(CO)=N/C,5.1

C10H14N2 (±0.5 kcal/mol):

isomer,relative enthalpy (kcal/mol)
C/C(=C/CN)c1ccc(N)cc1,1.1
C/C(=C\c1ccncc1)N(C)C,13.6
C/C(=C\c1ccc(N)cc1)CN,0.0
C#CCC[C@](N)(C#N)C1CCC1,53.6
C#CC[C@](N)(C#N)CC1CCC1,54.7

C14H15ClO2 (±0.3 kcal/mol):

isomer,relative enthalpy (kcal/mol)
CC(=O)C[C@H]1CC[C@@H](c2ccc(Cl)cc2)C1=O,0.4
CC(=O)C[C@H]1CC[C@H](c2ccc(Cl)cc2)C1=O,0.0

C11H11NO2 (±0.2 kcal/mol):

isomer,relative enthalpy (kcal/mol)
C=CC/C=C\c1cccc([N+](=O)[O-])c1,1.1
C=CC/C=C/c1cccc([N+](=O)[O-])c1,0.0

C18H31N3O2 (±1 kcal/mol):

isomer,relative enthalpy (kcal/mol)
CN(C[C@H](O)c1cncn1COC1CCCCC1)C1CCCC1,21.4
O=C(N[C@H]1CO[C@@H]2CNC[C@@H]21)N[C@H]1CCCCC[C@@H]2CCC[C@H]21,0.0
CCC[C@H](C)c1ccc(N[C@H](CCOCCO)C2CCC2)nn1,52.7
CCO[C@H](O)[C@H]1CCC[C@@H]2[C@H]1C[C@@]1([C@](C)(N)C#N)NCCC[C@@H]21,11.0

C17H25NOS (±0.3 kcal/mol):

isomer,relative enthalpy (kcal/mol)
ON[C@]1(Cc2ccccc2)CCC[C@H]2CCSCC[C@H]21,3.0
ON[C@]1(Cc2ccccc2)CCC[C@H]2CCSCC[C@@H]21,1.8
ON[C@]1(Cc2ccccc2)CCC[C@@H]2CCSCC[C@H]21,3.0
ON[C@]1(Cc2ccccc2)CCC[C@@H]2CCSCC[C@@H]21,0.0

C16H24BrN5O (±0.3 kcal/mol):

isomer,relative enthalpy (kcal/mol)
CN1CCCC[C@H](Br)C[C@H]1C(=O)N[C@@H]1CCCc2ncnnc21,0.5
CN1CCCC[C@H](Br)C[C@H]1C(=O)N[C@H]1CCCc2ncnnc21,0.2
CN1CCCC[C@H](Br)C[C@@H]1C(=O)N[C@H]1CCCc2ncnnc21,1.7
CN1CCCC[C@H](Br)C[C@@H]1C(=O)N[C@@H]1CCCc2ncnnc21,0.0